Electron affinities of radicals (calculated, isolated molecules, 298.15 K, from a machine-learned potential, ±0.018 eV)

radical	anion	electron affinity (eV)
COCC([NH])=N	COCC(=N)[NH-]	2.136